**Bond lengths and angles, computed (isolated molecules, atoms numbered as in the SMILES, hydrogens last)**

O=C[C@@H]1CSC[C@H]2NCCSC[C@]12NO

bond	length (Å)
O1=C2	1.206
C2-C3	1.516
C3-C4	1.526
C4-S5	1.804
S5-C6	1.801
C6-C7	1.531
C7-N8	1.465
N8-C9	1.453
C9-C10	1.526
C10-S11	1.803
S11-C12	1.804
C12-C13	1.541
C13-N14	1.469
N14-O15	1.443
C13-C3	1.542
C13-C7	1.554

angle	value (degrees)
O1-C2-C3	127.4
C2-C3-C4	106.9
C2-C3-C13	115.9
C4-C3-C13	113.2
C3-C4-S5	110.0
C4-S5-C6	96.8
S5-C6-C7	116.1
C6-C7-N8	106.3
C6-C7-C13	112.6
N8-C7-C13	109.8
C7-N8-C9	117.2
N8-C9-C10	112.5
C9-C10-S11	114.1
C10-S11-C12	97.8

O=C[C@@H]1CSCO[C@@H]1/C=C(/C(=O)O)[C@@H]1CCNC1

bond	length (Å)
O1=C2	1.208
C2-C3	1.514
C3-C4	1.530
C4-S5	1.811
S5-C6	1.807
C6-O7	1.405
O7-C8	1.426
C8-C9	1.501
C9=C10	1.342
C10-C11	1.490
C11=O12	1.208
C11-O13	1.347
C10-C14	1.501
C14-C15	1.555
C15-C16	1.529
C16-N17	1.466
N17-C18	1.461
C8-C3	1.538
C18-C14	1.538

angle	value (degrees)
O1-C2-C3	122.6
C2-C3-C4	111.7
C2-C3-C8	111.6
C4-C3-C8	110.4
C3-C4-S5	112.2
C4-S5-C6	95.7
S5-C6-O7	113.2
C6-O7-C8	111.8
O7-C8-C9	108.0
O7-C8-C3	111.7
C9-C8-C3	112.6
C8-C9-C10	123.3
C9-C10-C11	118.7
C9-C10-C14	124.4

O=C[C@@H]1CSCO[C@@H]1/C=C(\C(=O)O)[C@H]1CCNC1

bond	length (Å)
O1=C2	1.204
C2-C3	1.516
C3-C4	1.525
C4-S5	1.809
S5-C6	1.811
C6-O7	1.400
O7-C8	1.425
C8-C9	1.497
C9=C10	1.344
C10-C11	1.482
C11=O12	1.207
C11-O13	1.358
C10-C14	1.507
C14-C15	1.554
C15-C16	1.529
C16-N17	1.465
N17-C18	1.460
C8-C3	1.536
C18-C14	1.538

angle	value (degrees)
O1-C2-C3	124.7
C2-C3-C4	110.2
C2-C3-C8	113.1
C4-C3-C8	110.9
C3-C4-S5	110.3
C4-S5-C6	95.2
S5-C6-O7	113.4
C6-O7-C8	112.2
O7-C8-C9	105.5
O7-C8-C3	110.8
C9-C8-C3	114.0
C8-C9-C10	130.6
C9-C10-C11	124.4
C9-C10-C14	119.5